## Computed geometry (gas phase, Å, at the energy minimum)

20
C8H9F2N
H 0.908 -2.377 -0.408
C -0.789 0.043 2.270
C 0.794 -1.427 -0.927
H -1.304 -2.123 2.364
H 1.642 1.932 -1.854
C -1.230 -1.276 1.700
C -0.341 2.449 -2.193
H 0.651 0.645 -2.522
H 0.163 1.735 0.329
H 0.961 -1.239 1.899
H -1.954 -1.248 0.899
F -0.174 -1.588 -1.874
C 0.147 -0.732 1.396
C 0.402 0.969 -0.398
H -0.562 0.089 3.323
C 0.450 -0.300 0.009
F 1.954 -1.181 -1.601
C 0.661 1.456 -1.799
H -1.243 0.933 1.863
N -1.137 3.237 -2.478
SMILES: N#CC/C=C(\C(F)F)C1CC1

21
C6H12O3
H 0.968 -3.209 0.566
H 1.616 1.452 -1.626
H -0.664 -0.641 -1.423
C 0.251 -2.441 0.318
C -0.514 0.714 1.643
C -1.129 -1.626 -1.438
H 1.289 3.098 -1.041
H -1.340 -1.929 -2.459
H 0.520 -1.588 2.195
H -2.050 -1.588 -0.861
H 0.288 2.400 -2.333
H -1.397 1.346 1.704
H 1.344 0.654 0.572
H 0.905 2.251 1.212
C 0.827 2.180 -1.416
H -0.085 0.602 2.645
O -0.104 1.665 -0.492
O -0.969 -0.543 1.168
C -0.018 -1.525 1.255
O -0.246 -2.620 -0.924
C 0.509 1.346 0.734
SMILES: CO/C=C\OCCOC